# Computed weakest bonds (isolated molecules, 298.15 K, machine-learned potential, ±0.5 kcal/mol)

molecule,weakest bond,bond dissociation enthalpy (kcal/mol)
O=[N+]([O-])CCCN[N+](=O)[O-],N-N,50.6
CC(C[N+](=O)[O-])OO,O-O,46.9
CC(=O)OOC(=O)Cc1ccc(C(F)(F)F)cc1,O-O,35.5
CCC=CC(=O)OO,O-O,46.1
C#CCCC(=O)OO,O-O,46.2